## Dissociation curves of glycine, NCC(=O)O and thiophene, c1ccsc1, C···S, computed (isolated molecules, molecules kept rigid in the shapes that they have in contact, zero with the same shapes far apart, from a machine-learned potential, ±0.1 kcal/mol)

| distance (Å) | interaction energy (kcal/mol) |
| --- | --- |
| 3.46 | -3.5 |
| 3.66 | -6.2 |
| 3.86 | -6.8 |
| 4.06 | -6.4 |
| 4.26 | -5.7 |
| 4.56 | -4.5 |
| 4.86 | -3.5 |
| 5.36 | -2.2 |
| 5.86 | -1.4 |
| 6.86 | -0.7 |
| 7.86 | -0.4 |
| 9.86 | -0.1 |